Electron affinities of radicals (computed, isolated molecules, 298.15 K, machine-learned potential, ±0.5 kcal/mol)

radical: anion | electron affinity (kcal/mol)
[O]C1COC(ON=O)C1: O=NOC1CC([O-])CO1 | 57.9